Computed enthalpies of isomers (isolated molecules, 298.15 K, machine-learned potential, ±1 kJ/mol)

C10H12O3

isomer: ΔH relative to the lowest isomer listed (kJ/mol)
- C=C[C@@H](O/C=C\CO)c1ccco1: 2.2
- C=C[C@@H](O/C=C/CO)c1ccco1: 0.0

C4H6FN

- C=C/C=N\CF: 19.1
- C=C/C=N/CF: 0.0

C12H10FNO

- N#Cc1ccc([C@@H](C=O)/C=C\CF)cc1: 5.0
- N#Cc1ccc([C@@H](C=O)/C=C/CF)cc1: 0.0